Vibrations (calculated, gas phase, harmonic)

OCCc1ccncc1, C7H9NO

Frequencies (harmonic, cm-1): 44, 91, 160, 253, 333, 355, 386, 438, 503, 592, 678, 760, 788, 821, 884, 892, 959, 982, 1005, 1009, 1047, 1091, 1092, 1110, 1191, 1224, 1237, 1246, 1277, 1360, 1372, 1391, 1422, 1446, 1486, 1515, 1532, 1609, 1648, 3016, 3049, 3105, 3114, 3171, 3172, 3188, 3194, 3819
Zero-point energy: 4.095 eV
Entropy at 298.15 K (vibrations below 60 cm^-1 counted as 60): 373.1 J/(mol K)
Rotational constants (GHz): 3.482, 1.091, 0.972

C=C[C@@H](COC)C[C@H](C=C)c1ccncc1, C14H19NO

Frequencies (harmonic, cm-1): 23, 44, 50, 62, 79, 90, 110, 123, 155, 193, 207, 230, 261, 302, 321, 342, 378, 386, 435, 476, 512, 535, 568, 591, 677, 681, 686, 760, 795, 838, 866, 890, 929, 941, 942, 954, 971, 982, 986, 1004, 1009, 1015, 1025, 1027, 1079, 1091, 1105, 1121, 1133, 1145, 1175, 1186, 1219, 1226, 1241, 1249, 1267, 1286, 1312, 1315, 1325, 1333, 1341, 1364, 1382, 1394, 1408, 1446, 1456, 1464, 1477, 1496, 1500, 1505, 1520, 1529, 1609, 1644, 1688, 1690, 2995, 2998, 3024, 3027, 3043, 3057, 3081, 3088, 3125, 3137, 3141, 3143, 3158, 3167, 3169, 3187, 3189, 3233, 3243
Zero-point energy: 8.207 eV
Entropy at 298.15 K (vibrations below 60 cm^-1 counted as 60): 546.3 J/(mol K)
Rotational constants (GHz): 0.569, 0.396, 0.366

NNc1ccccc1S(=O)(=O)C1(N)CCCCCC1, C13H21N3O2S

Frequencies (harmonic, cm-1): 31, 51, 64, 97, 123, 131, 165, 197, 211, 231, 253, 265, 269, 282, 296, 307, 331, 335, 365, 370, 388, 413, 454, 456, 486, 505, 521, 541, 560, 594, 606, 657, 671, 737, 752, 758, 772, 814, 840, 846, 859, 867, 870, 894, 935, 949, 974, 979, 998, 1010, 1024, 1056, 1063, 1082, 1105, 1119, 1132, 1137, 1149, 1157, 1181, 1199, 1212, 1237, 1259, 1262, 1279, 1314, 1316, 1324, 1325, 1330, 1352, 1362, 1380, 1387, 1393, 1402, 1403, 1410, 1469, 1485, 1489, 1492, 1497, 1499, 1507, 1512, 1553, 1626, 1647, 1668, 1690, 3012, 3016, 3036, 3037, 3039, 3050, 3064, 3069, 3079, 3083, 3086, 3097, 3188, 3204, 3212, 3219, 3454, 3486, 3560, 3573, 3574
Zero-point energy: 9.342 eV
Entropy at 298.15 K (vibrations below 60 cm^-1 counted as 60): 559.3 J/(mol K)
Rotational constants (GHz): 0.450, 0.307, 0.288

FC/C=C/C=C/Br, C5H6BrF

Frequencies (harmonic, cm-1): 80, 91, 117, 180, 237, 308, 341, 406, 668, 749, 758, 831, 945, 949, 1009, 1044, 1125, 1162, 1204, 1274, 1297, 1321, 1325, 1425, 1509, 1633, 1711, 3041, 3082, 3157, 3172, 3184, 3215
Zero-point energy: 2.638 eV
Entropy at 298.15 K (vibrations below 60 cm^-1 counted as 60): 380.1 J/(mol K)
Rotational constants (GHz): 11.413, 0.409, 0.396